**Enthalpies of isomers (calculated, gas phase, 298.15 K)**

**C9H8ClF (±0.9 kJ/mol)**

isomer               enthalpy above the lowest of these (kJ/mol)
Fc1cccc(/C=C/CCl)c1  0.0
Fc1cccc(/C=C\CCl)c1  6.1

**C12H12O4 (±3 kJ/mol)**

isomer                              enthalpy above the lowest of these (kJ/mol)
C#CCOC(=O)OCc1ccc(OC)cc1            225.8
C=Cc1cccc(C(=O)OCOC(C)=O)c1         2.6
C=CCOC(=O)c1cccc(OC(C)=O)c1         29.7
O=C[C@@H](/C=C\Oc1ccccc1)CC(=O)O    74.8
COC(=O)CC(=O)/C=C(\O)c1ccccc1       0.0
O=C(O)CC(=O)/C=C/[C@@H](O)c1ccccc1  32.5

**C12H13F (±1 kJ/mol)**

isomer                    enthalpy above the lowest of these (kJ/mol)
C/C=C(/c1ccc(F)cc1)C1CC1  0.0
C/C=C(\c1ccc(F)cc1)C1CC1  1.7

**C5H11NOS (±0.8 kJ/mol)**

isomer       enthalpy above the lowest of these (kJ/mol)
CSC/C=N\CCO  13.7
CSC/C=N/CCO  0.0

**C9H13BF2N4O2S (±1.2 kJ/mol)**

isomer                                        enthalpy above the lowest of these (kJ/mol)
OB(O)[C@@H]1CN[C@@H](C(F)F)[C@H]1CSc1ncncn1   18.1
OB(O)[C@@H]1CN[C@@H](C(F)F)[C@@H]1CSc1ncncn1  0.0
OB(O)[C@@H]1CN[C@H](C(F)F)[C@@H]1CSc1ncncn1   16.9
OB(O)[C@@H]1CN[C@H](C(F)F)[C@H]1CSc1ncncn1    2.6

**C8H10OS (±1.9 kJ/mol)**

isomer                 enthalpy above the lowest of these (kJ/mol)
CS[C@@H](O)c1ccccc1    8.1
Cc1ccc([S@@](C)=O)cc1  60.3
O[C@@H](CS)c1ccccc1    0.0

**C10H12O3 (±1 kJ/mol)**

isomer                        enthalpy above the lowest of these (kJ/mol)
C#CC[C@@H](C=C)O/C=C/OC(C)=O  4.1
C#CC[C@@H](C=C)O/C=C\OC(C)=O  0.0

**C5H13N3 (±1.5 kJ/mol)**

isomer             enthalpy above the lowest of these (kJ/mol)
CN1CCN(N)CC1       88.3
NCN1CCNCC1         10.2
NC[C@@H]1CCN(N)C1  71.4
NC1CCN(N)CC1       43.1
NCN1CC[C@@H](N)C1  0.0